Calculated reaction thermochemistry (gas phase, 298.15 K, from a machine-learned potential, ±1.9 kJ/mol)

reaction                                                         type                                          heat of reaction (kJ/mol)  ΔG (kJ/mol)
C=COCN + hydrogen bromide (Br) -> NCOCCBr                        addition of hydrogen bromide to the C=C bond  -51.5                      -10.8
C=COCN + chlorine (ClCl) -> C=COC(N)Cl + hydrogen chloride (Cl)  chlorination of a saturated carbon            -131.5                     -128.9